## Bonds broken and formed, computed (isolated molecules, 298.15 K, bond dissociation enthalpies in kJ/mol, from a machine-learned potential, ±2 kJ/mol)

C[Si](C)(C)CC(=O)c1cnc[nH]1 + chlorine, ClCl → C[Si](C)(C)CC(=O)c1cnc(Cl)[nH]1 + hydrogen chloride, Cl: ΔH -114 kJ/mol
  broken: C-H in C[Si](C)(C)CC(=O)c1cnc[nH]1 490, Cl-Cl in chlorine, ClCl 242
  formed: C-Cl in C[Si](C)(C)CC(=O)c1cnc(Cl)[nH]1 415, H-Cl in hydrogen chloride, Cl 431